**Acidities (computed, gas phase, 298.15 K, from a machine-learned potential, ±0.6 kcal/mol)**

O=C(O)C=CC(=O)OCc1ccc(Cl)cc1

| ion formed | atom | deprotonation enthalpy (kcal/mol) |
| --- | --- | --- |
| O=C([O-])C=CC(=O)OCc1ccc(Cl)cc1 | O | 335.0 |

O=C(O)CCOC(=O)C=CS

| ion formed | atom | deprotonation enthalpy (kcal/mol) |
| --- | --- | --- |
| O=C(O)CCOC(=O)C=C[S-] | S | 321.9 |
| O=C([O-])CCOC(=O)C=CS | O | 338.3 |
| O=C(O)[CH-]COC(=O)C=CS | C | 353.8 |